Computed reaction enthalpies from bond strengths (gas phase, 298.15 K, bond dissociation enthalpies in kcal/mol, ±0.5 kcal/mol)

C=CC(O)C(=O)OCC + hydrogen fluoride (F) -> C=CC(O)C(=O)OCF + methane (C)
Broken: C-C in C=CC(O)C(=O)OCC 91.2, F-H in hydrogen fluoride (F) 136.3
Formed: C-F in C=CC(O)C(=O)OCF 114.8, C-H in methane (C) 104.7
ΔH = 227.5 - 219.5 = 8.0 kcal/mol